Calculated geometry and vibrations of C#C[C@@H]1CCC[C@@H](Cc2ccccc2)O1, C14H16O (gas phase, Å, at the energy minimum)

31
C#C[C@@H]1CCC[C@@H](Cc2ccccc2)O1
C -0.1330 -3.9527 -0.4466
H -1.5598 -2.7620 0.6277
O -1.2990 1.8605 0.0889
C -0.5038 0.6780 0.0032
C -0.0048 0.2680 1.3789
C 1.3969 3.7568 -0.9795
C 0.4916 3.4068 -0.2642
H 1.3360 -4.8961 -1.6971
C 0.9904 -2.8525 -2.2641
H 0.4336 -0.8106 -2.6107
H 1.6836 1.5996 1.4579
C -0.0877 2.6719 2.0328
C 0.7868 -3.9891 -1.4877
C 0.7685 1.4126 2.0251
H -0.8706 0.0075 1.9953
H -2.2409 -0.5637 -0.0046
C 0.2772 -1.6898 -1.9981
H -1.3409 3.7731 0.6653
H 2.1874 4.0706 -1.6152
C -1.3900 -0.3658 -0.6588
H 0.4681 3.5313 2.4076
H 0.3585 0.8814 -0.6451
H 0.6184 -0.6224 1.2882
C -0.6010 2.9744 0.6257
H 1.6997 -2.8737 -3.0796
C -0.6488 -1.6404 -0.9542
H -0.9589 2.5241 2.6735
H 1.0664 1.1520 3.0403
C -0.8430 -2.7850 -0.1834
H -0.3004 -4.8321 0.1593
H -1.7801 0.0672 -1.5808

Vibrational wavenumbers, cm⁻¹: 30, 39, 61, 104, 118, 182, 212, 250, 274, 310, 354, 397, 411, 416, 465, 492, 544, 577, 601, 629, 642, 670, 687, 712, 758, 808, 830, 840, 860, 878, 912, 930, 932, 960, 987, 995, 1004, 1019, 1050, 1066, 1070, 1090, 1117, 1122, 1145, 1168, 1173, 1199, 1228, 1237, 1249, 1292, 1316, 1326, 1336, 1353, 1362, 1372, 1376, 1394, 1397, 1418, 1478, 1486, 1487, 1496, 1502, 1534, 1632, 1654, 2164, 2991, 3024, 3038, 3046, 3047, 3081, 3088, 3092, 3098, 3102, 3168, 3171, 3185, 3195, 3206, 3460
Zero-point energy: 166.1 kcal/mol
Entropy at 298.15 K (vibrations below 60 cm^-1 counted as 60): 479.1 J/(mol K)
Rotational constants (GHz): 1.300, 0.319, 0.296